Geometry, computed (isolated molecules, Å, at the energy minimum)

**N#CCOC(=O)/C=C\C=O, C6H5NO3**

Rotational constants (GHz): 3.585, 0.590, 0.548

15
N#CCOC(=O)/C=C\C=O
O 2.534 1.365 2.932
H 2.346 -1.026 2.138
N -3.795 0.077 -0.887
C -2.763 -0.039 -1.392
C 1.701 -0.354 1.585
H -1.574 -0.861 -2.910
C 0.018 -0.058 -0.244
H 0.983 -1.903 0.364
O -0.242 1.113 -0.157
H 1.147 1.793 1.530
C -1.462 -0.211 -2.048
H -1.082 0.761 -2.353
C 1.780 1.057 2.033
O -0.534 -0.864 -1.187
C 0.943 -0.849 0.596

**N#CCOC(=O)/C=C\CF, C6H6FNO2**

Rotational constants (GHz): 3.266, 0.575, 0.528

16
N#CCOC(=O)/C=C\CF
C -2.450 0.232 2.002
H -1.355 1.836 2.786
H 2.747 -1.198 -1.110
N -3.245 -0.593 2.145
C -1.442 1.289 1.853
O -0.152 0.745 1.600
C 0.032 0.317 0.325
C 1.751 -0.782 -1.022
F 1.668 -1.535 -3.232
C 0.927 -0.872 -2.265
H 2.036 -0.241 0.997
H -1.743 1.957 1.049
C 1.372 -0.254 0.146
O -0.819 0.410 -0.524
H 0.005 -1.425 -2.099
H 0.669 0.113 -2.649

**N#Cc1ccc(/C=C/C(=O)OCCCl)cc1, C12H10ClNO2**

Rotational constants (GHz): 1.530, 0.135, 0.129

26
N#Cc1ccc(/C=C/C(=O)OCCCl)cc1
H 1.849 -4.255 2.250
C 0.158 -3.680 3.445
C 0.417 -0.673 0.324
C -0.763 3.599 -1.807
C 0.764 -1.314 1.607
H -0.378 -2.782 3.731
C 1.367 -3.350 2.607
H -0.928 4.659 -1.679
H 0.469 -4.218 4.337
C -0.348 0.866 -2.160
H 0.408 -1.306 -0.550
H -0.195 -0.193 -2.307
N -1.502 4.508 -5.110
H 0.181 1.168 1.241
O 0.817 -0.763 2.680
Cl -0.980 -4.729 2.562
O 1.023 -2.623 1.424
C -0.679 1.655 -3.246
C -0.432 2.798 -0.725
H 2.062 -2.762 3.205
C -1.228 3.846 -4.199
C 0.136 0.636 0.297
C -0.887 3.028 -3.073
H -0.779 1.221 -4.230
C -0.217 1.426 -0.882
H -0.335 3.239 0.258